Reaction thermochemistry, calculated (isolated molecules, 298.15 K, ±4 kJ/mol)

reaction	type	heat of reaction (kJ/mol)
carboxymethylacetylene, C#CCC(=O)O + C=Cc1cccc(N)c1 = C#CCC(=O)Nc1cccc(C=C)c1 + water, O	reverse of the hydrolysis of the C(=O)-N bond	-24
C#CCC(=O)Nc1cccc(CC)c1 = C#CCC(=O)Nc1cccc(C=C)c1 + hydrogen, [H][H]	reverse of the hydrogenation of the C=C bond	118
C#CC(Cl)C(=O)Nc1cccc(C=C)c1 + hydrogen chloride, Cl = C#CCC(=O)Nc1cccc(C=C)c1 + chlorine, ClCl	reverse of the chlorination of a saturated carbon	93
C#CCC(=O)Nc1cc(C=C)ccc1Cl + hydrogen chloride, Cl = C#CCC(=O)Nc1cccc(C=C)c1 + chlorine, ClCl	reverse of the chlorination of the aromatic ring	126
C#CCC(=O)Nc1cccc(C=C)c1Cl + hydrogen chloride, Cl = C#CCC(=O)Nc1cccc(C=C)c1 + chlorine, ClCl	reverse of the chlorination of the aromatic ring	121
C#CCC(=O)Nc1cccc(CCO)c1 = C#CCC(=O)Nc1cccc(C=C)c1 + water, O	reverse of the addition of water to the C=C bond	31
C#CCC(=O)Nc1cccc(CCBr)c1 = C#CCC(=O)Nc1cccc(C=C)c1 + hydrogen bromide, Br	reverse of the addition of hydrogen bromide to the C=C bond	63
C#CCC(=O)Nc1cccc(C(Br)CBr)c1 = C#CCC(=O)Nc1cccc(C=C)c1 + bromine, BrBr	reverse of the addition of bromine to the C=C bond	112
C#CCC(=O)Nc1cccc(CO)c1 = C#CCC(=O)Nc1cccc(C=O)c1 + hydrogen, [H][H]	reverse of the hydrogenation of the C=O bond	57
acetylene, C#C + CCC(=O)Nc1cccc(C=O)c1 = C#CCC(=O)Nc1cccc(C=O)c1 + methane, C	reverse of the exchange of groups with methane	-30
C=CCC(=O)Nc1cccc(C=O)c1 = C#CCC(=O)Nc1cccc(C=O)c1 + hydrogen, [H][H]	reverse of the hydrogenation of the C#C bond to C=C	167
C#CCC(=O)Nc1ccc([N+](=O)[O-])c(C=O)c1 + water, O = C#CCC(=O)Nc1cccc(C=O)c1 + nitric acid, O[N+](=O)[O-]	reverse of the nitration of the aromatic ring with nitric acid	105
C#CCC(=O)Nc1cccc(C(=O)O)c1 + water, O = C#CCC(=O)Nc1cccc(C=O)c1 + hydrogen peroxide, OO	reverse of the oxidation of the C(=O)-H group with hydrogen peroxide	364
C#CCC(=O)Nc1cccc(C(O)O)c1 = C#CCC(=O)Nc1cccc(C=O)c1 + water, O	reverse of the hydration of the carbonyl group	14
C#CCC(=O)Nc1cccc(C=NC)c1 + water, O = C#CCC(=O)Nc1cccc(C=O)c1 + methylamine, CN	reverse of the imine formation with methylamine	21
ethylacetylene, C#CCC + O=CNc1cccc(C=O)c1 = C#CCC(=O)Nc1cccc(C=O)c1 + methane, C	reverse of the exchange of groups with methane	-38
acetylene, C#C + CCC(=O)Nc1cccc(CC)c1 = C#CCC(=O)Nc1cccc(CC)c1 + methane, C	reverse of the exchange of groups with methane	-31
C#CC(Cl)C(=O)Nc1cccc(CC)c1 + hydrogen chloride, Cl = C#CCC(=O)Nc1cccc(CC)c1 + chlorine, ClCl	reverse of the chlorination of a saturated carbon	93
C#CCC(=O)Nc1cc(CC)cc([N+](=O)[O-])c1 + water, O = C#CCC(=O)Nc1cccc(CC)c1 + nitric acid, O[N+](=O)[O-]	reverse of the nitration of the aromatic ring with nitric acid	129
propyne, C#CC + CCc1cccc(NC(C)=O)c1 = C#CCC(=O)Nc1cccc(CC)c1 + methane, C	reverse of the exchange of groups with methane	-10
C#CCC(=O)Nc1cccc(CC)c1Cl + hydrogen chloride, Cl = C#CCC(=O)Nc1cccc(CC)c1 + chlorine, ClCl	reverse of the chlorination of the aromatic ring	126
C#CCC(=O)Nc1cccc(C(C)Cl)c1 + hydrogen chloride, Cl = C#CCC(=O)Nc1cccc(CC)c1 + chlorine, ClCl	reverse of the chlorination of a saturated carbon	126
C=CCC(=O)Nc1cccc(CC)c1 = C#CCC(=O)Nc1cccc(CC)c1 + hydrogen, [H][H]	reverse of the hydrogenation of the C#C bond to C=C	167
C#CCC(=O)Nc1ccc([N+](=O)[O-])c(CC)c1 + water, O = C#CCC(=O)Nc1cccc(CC)c1 + nitric acid, O[N+](=O)[O-]	reverse of the nitration of the aromatic ring with nitric acid	121
acetylene, C#C + CCC(=O)Nc1cccc(CO)c1 = C#CCC(=O)Nc1cccc(CO)c1 + methane, C	reverse of the exchange of groups with methane	-31
C#CC(Cl)C(=O)Nc1cccc(CO)c1 + hydrogen chloride, Cl = C#CCC(=O)Nc1cccc(CO)c1 + chlorine, ClCl	reverse of the chlorination of a saturated carbon	93
C#CCC(=O)Nc1ccc(Cl)c(CO)c1 + hydrogen chloride, Cl = C#CCC(=O)Nc1cccc(CO)c1 + chlorine, ClCl	reverse of the chlorination of the aromatic ring	124
C=CCC(=O)Nc1cccc(CO)c1 = C#CCC(=O)Nc1cccc(CO)c1 + hydrogen, [H][H]	reverse of the hydrogenation of the C#C bond to C=C	167
C#CCC(=O)Nc1cccc(C(O)Cl)c1 + hydrogen chloride, Cl = C#CCC(=O)Nc1cccc(CO)c1 + chlorine, ClCl	reverse of the chlorination of a saturated carbon	138
C#CCC(=O)Nc1cc(CO)cc([N+](=O)[O-])c1 + water, O = C#CCC(=O)Nc1cccc(CO)c1 + nitric acid, O[N+](=O)[O-]	reverse of the nitration of the aromatic ring with nitric acid	126
ethylacetylene, C#CCC + O=CNc1cccc(CO)c1 = C#CCC(=O)Nc1cccc(CO)c1 + methane, C	reverse of the exchange of groups with methane	-37
C#CCC(=O)Nc1cccc(CO)c1[N+](=O)[O-] + water, O = C#CCC(=O)Nc1cccc(CO)c1 + nitric acid, O[N+](=O)[O-]	reverse of the nitration of the aromatic ring with nitric acid	118